Calculated electron affinities of radicals (isolated molecules, 298.15 K, machine-learned potential, ±0.5 kcal/mol):

{"radical": "CN(C)C1CCN([O])C1", "anion": "CN(C)C1CCN([O-])C1", "electron_affinity_kcal_per_mol": 12.1}
{"radical": "CN(C)N1CCC([NH])C1", "anion": "CN(C)N1CCC([NH-])C1", "electron_affinity_kcal_per_mol": 22.0}
{"radical": "CN(C)N1CCC([O])C1", "anion": "CN(C)N1CCC([O-])C1", "electron_affinity_kcal_per_mol": 46.5}
{"radical": "CN1CC[C](C(=O)O)C1", "anion": "CN1CC[C-](C(=O)O)C1", "electron_affinity_kcal_per_mol": 36.1}
{"radical": "CN1CCC(C([O])=O)C1", "anion": "CN1CCC(C(=O)[O-])C1", "electron_affinity_kcal_per_mol": 79.2}
{"radical": "CN1CC[C](C(N)=O)C1", "anion": "CN1CC[C-](C(N)=O)C1", "electron_affinity_kcal_per_mol": 31.3}
{"radical": "CN1CCC(C([NH])=O)C1", "anion": "CN1CCC(C([NH-])=O)C1", "electron_affinity_kcal_per_mol": 67.7}
{"radical": "CN1CC[C](C=O)C1", "anion": "CN1CC[C-](C=O)C1", "electron_affinity_kcal_per_mol": 37.2}
{"radical": "CN1CCC(C[NH])C1", "anion": "CN1CCC(C[NH-])C1", "electron_affinity_kcal_per_mol": 20.0}
{"radical": "CN1CCC([NH])C1", "anion": "CN1CCC([NH-])C1", "electron_affinity_kcal_per_mol": 20.6}